# Computed bond dissociation enthalpies (gas phase, 298.15 K, ±0.6 kcal/mol)

## Nc1cccc2cc3c(CO)nnc(Cl)c3nc12

{"bond": "C-N", "radicals_formed": "amino radical ([NH2]) + OCc1nnc(Cl)c2nc3[c]cccc3cc12", "bond_dissociation_enthalpy_kcal_per_mol": 111.2}
{"bond": "C-C", "radicals_formed": "Nc1cccc2cc3[c]nnc(Cl)c3nc12 + [CH2]O", "bond_dissociation_enthalpy_kcal_per_mol": 97.8}
{"bond": "C-O", "radicals_formed": "[CH2]c1nnc(Cl)c2nc3c(N)cccc3cc12 + hydroxyl radical ([OH])", "bond_dissociation_enthalpy_kcal_per_mol": 84.0}
{"bond": "C-Cl", "radicals_formed": "Nc1cccc2cc3c(CO)nn[c]c3nc12 + chlorine atom ([Cl])", "bond_dissociation_enthalpy_kcal_per_mol": 91.9}
{"bond": "N-H", "radicals_formed": "[NH]c1cccc2cc3c(CO)nnc(Cl)c3nc12 + hydrogen atom ([H])", "bond_dissociation_enthalpy_kcal_per_mol": 90.6}
{"bond": "C-H", "radicals_formed": "Nc1[c]ccc2cc3c(CO)nnc(Cl)c3nc12 + hydrogen atom ([H])", "bond_dissociation_enthalpy_kcal_per_mol": 113.9}
{"bond": "C-H", "radicals_formed": "Nc1c[c]cc2cc3c(CO)nnc(Cl)c3nc12 + hydrogen atom ([H])", "bond_dissociation_enthalpy_kcal_per_mol": 112.6}
{"bond": "C-H", "radicals_formed": "Nc1cc[c]c2cc3c(CO)nnc(Cl)c3nc12 + hydrogen atom ([H])", "bond_dissociation_enthalpy_kcal_per_mol": 114.5}
{"bond": "C-H", "radicals_formed": "Nc1cccc2[c]c3c(CO)nnc(Cl)c3nc12 + hydrogen atom ([H])", "bond_dissociation_enthalpy_kcal_per_mol": 113.1}
{"bond": "C-H", "radicals_formed": "Nc1cccc2cc3c([CH]O)nnc(Cl)c3nc12 + hydrogen atom ([H])", "bond_dissociation_enthalpy_kcal_per_mol": 78.3}
{"bond": "O-H", "radicals_formed": "Nc1cccc2cc3c(C[O])nnc(Cl)c3nc12 + hydrogen atom ([H])", "bond_dissociation_enthalpy_kcal_per_mol": 107.9}

## Nc1ccccc1C(=O)OC=NO

{"bond": "C-N", "radicals_formed": "amino radical ([NH2]) + O=C(OC=NO)c1[c]cccc1", "bond_dissociation_enthalpy_kcal_per_mol": 109.3}
{"bond": "C-C", "radicals_formed": "Nc1[c]cccc1 + O=[C]OC=NO", "bond_dissociation_enthalpy_kcal_per_mol": 114.4}
{"bond": "C-O", "radicals_formed": "Nc1ccccc1[C]=O + [O]C=NO", "bond_dissociation_enthalpy_kcal_per_mol": 68.9}
{"bond": "C-O", "radicals_formed": "Nc1ccccc1C([O])=O + [CH]=NO", "bond_dissociation_enthalpy_kcal_per_mol": 96.9}
{"bond": "N-O", "radicals_formed": "[N]=COC(=O)c1ccccc1N + hydroxyl radical ([OH])", "bond_dissociation_enthalpy_kcal_per_mol": 64.4}
{"bond": "N-H", "radicals_formed": "[NH]c1ccccc1C(=O)OC=NO + hydrogen atom ([H])", "bond_dissociation_enthalpy_kcal_per_mol": 95.9}
{"bond": "C-H", "radicals_formed": "Nc1[c]cccc1C(=O)OC=NO + hydrogen atom ([H])", "bond_dissociation_enthalpy_kcal_per_mol": 113.7}
{"bond": "C-H", "radicals_formed": "Nc1c[c]ccc1C(=O)OC=NO + hydrogen atom ([H])", "bond_dissociation_enthalpy_kcal_per_mol": 112.4}
{"bond": "C-H", "radicals_formed": "Nc1cc[c]cc1C(=O)OC=NO + hydrogen atom ([H])", "bond_dissociation_enthalpy_kcal_per_mol": 114.3}
{"bond": "C-H", "radicals_formed": "Nc1ccc[c]c1C(=O)OC=NO + hydrogen atom ([H])", "bond_dissociation_enthalpy_kcal_per_mol": 113.8}
{"bond": "C-H", "radicals_formed": "Nc1ccccc1C(=O)O[C]=NO + hydrogen atom ([H])", "bond_dissociation_enthalpy_kcal_per_mol": 111.1}
{"bond": "O-H", "radicals_formed": "Nc1ccccc1C(=O)OC=N[O] + hydrogen atom ([H])", "bond_dissociation_enthalpy_kcal_per_mol": 87.7}